## Reaction enthalpies from bond strengths, computed (gas phase, 298.15 K, bond dissociation enthalpies in kcal/mol, ±0.5 kcal/mol)

NCCN=CCC1CC1 + OO -> NCCO + ON=CCC1CC1
Broken: C-N in NCCN=CCC1CC1 76.7, O-O in OO 50.1
Formed: C-O in NCCO 96.7, N-O in ON=CCC1CC1 61.5
ΔH = 126.8 - 158.2 = -31.4 kcal/mol

NCCN=CCCO + O -> OO + CCC=NCCN
Broken: O-C in NCCN=CCCO 98.0, O-H in O 118.6
Formed: O-O in OO 50.1, C-H in CCC=NCCN 102.3
ΔH = 216.6 - 152.4 = 64.2 kcal/mol

NCCN=CCc1ccccc1 + C -> CCc1ccccc1 + C=NCCN
Broken: C-C in NCCN=CCc1ccccc1 78.2, C-H in C 104.7
Formed: C-C in CCc1ccccc1 77.5, C-H in C=NCCN 97.5
ΔH = 182.9 - 175.0 = 7.9 kcal/mol